**Electron affinities of radicals (computed, isolated molecules, 298.15 K, machine-learned potential, ±0.6 kcal/mol)**

radical: anion | electron affinity (kcal/mol)
- [NH]c1cccc(NC(=O)CC(N)=O)c1: [NH-]c1cccc(NC(=O)CC(N)=O)c1 | 47.5
- NC(=O)CC(=O)Nc1cccc([O])c1: NC(=O)CC(=O)Nc1cccc([O-])c1 | 60.6
- NC(=O)[CH]C(=O)Nc1cccc(N)c1: NC(=O)[CH-]C(=O)Nc1cccc(N)c1 | 64.9
- NC(=O)[CH]C(=O)Nc1cccc(C2CC2)c1: NC(=O)[CH-]C(=O)Nc1cccc(C2CC2)c1 | 65.3
- NC(=O)[CH]C(=O)Nc1cccc(O)c1: NC(=O)[CH-]C(=O)Nc1cccc(O)c1 | 66.0
- NC(=O)[CH]C(=O)Nc1cccc(F)c1: NC(=O)[CH-]C(=O)Nc1cccc(F)c1 | 68.4
- NC(=O)[CH]C(=O)Nc1cccc(C(=O)O)c1: NC(=O)[CH-]C(=O)Nc1cccc(C(=O)O)c1 | 69.2
- NC(=O)[CH]C(=O)Nc1cccc(C(N)=O)c1: NC(=O)[CH-]C(=O)Nc1cccc(C(N)=O)c1 | 69.3
- NC(=O)[CH]C(=O)Nc1cccc(C(F)(F)F)c1: NC(=O)[CH-]C(=O)Nc1cccc(C(F)(F)F)c1 | 71.1
- NC(=O)CC(=O)[N]c1cccc(N)c1: NC(=O)CC(=O)[N-]c1cccc(N)c1 | 71.6
- NC(=O)CC(=O)[N]c1cccc(C2CC2)c1: NC(=O)CC(=O)[N-]c1cccc(C2CC2)c1 | 72.4
- NC(=O)[CH]C(=O)Nc1cccc([N+](=O)[O-])c1: NC(=O)[CH-]C(=O)Nc1cccc([N+](=O)[O-])c1 | 73.5
- NC(=O)CC(=O)[N]c1cccc(O)c1: NC(=O)CC(=O)[N-]c1cccc(O)c1 | 75.2
- [NH]C(=O)c1cccc(NC(=O)CC(N)=O)c1: [NH-]C(=O)c1cccc(NC(=O)CC(N)=O)c1 | 76.2
- NC(=O)CC(=O)[N]c1cccc(C(N)=O)c1: NC(=O)CC(=O)[N-]c1cccc(C(N)=O)c1 | 76.6
- NC(=O)CC(=O)[N]c1cccc(F)c1: NC(=O)CC(=O)[N-]c1cccc(F)c1 | 78.0
- NC(=O)CC(=O)[N]c1cccc(C(=O)O)c1: NC(=O)CC(=O)[N-]c1cccc(C(=O)O)c1 | 79.1
- NC(=O)CC(=O)[N]c1cccc(C(F)(F)F)c1: NC(=O)CC(=O)[N-]c1cccc(C(F)(F)F)c1 | 81.5
- [NH]C(=O)CC(=O)Nc1cccc(N)c1: [NH-]C(=O)CC(=O)Nc1cccc(N)c1 | 85.3
- NC(=O)CC(=O)[N]c1cccc([N+](=O)[O-])c1: NC(=O)CC(=O)[N-]c1cccc([N+](=O)[O-])c1 | 85.6
- [NH]C(=O)CC(=O)Nc1cccc(C2CC2)c1: [NH-]C(=O)CC(=O)Nc1cccc(C2CC2)c1 | 86.6
- [NH]C(=O)CC(=O)Nc1cccc(O)c1: [NH-]C(=O)CC(=O)Nc1cccc(O)c1 | 87.5
- [NH]C(=O)CC(=O)Nc1cccc(F)c1: [NH-]C(=O)CC(=O)Nc1cccc(F)c1 | 89.1
- [NH]C(=O)CC(=O)Nc1cccc(C(=O)O)c1: [NH-]C(=O)CC(=O)Nc1cccc(C(=O)O)c1 | 89.2
- [NH]C(=O)CC(=O)Nc1cccc(C(N)=O)c1: [NH-]C(=O)CC(=O)Nc1cccc(C(N)=O)c1 | 90.7
- [NH]C(=O)CC(=O)Nc1cccc(C(F)(F)F)c1: [NH-]C(=O)CC(=O)Nc1cccc(C(F)(F)F)c1 | 90.7
- [NH]C(=O)CC(=O)Nc1cccc([N+](=O)[O-])c1: [NH-]C(=O)CC(=O)Nc1cccc([N+](=O)[O-])c1 | 92.4
- NC(=O)CC(=O)Nc1cccc(C([O])=O)c1: NC(=O)CC(=O)Nc1cccc(C(=O)[O-])c1 | 93.1